## Tautomeric equilibria (calculated, gas phase, 298.15 K, ±0.016 eV)

tautomer A,tautomer B,ΔH (A to B) (eV),ΔG (A to B) (eV)
C=C(S)OCCN,CC(=S)OCCN,-0.636,-0.642
C=C(O)c1cncnc1,CC(=O)c1cncnc1,-0.482,-0.500
OCc1cccc(=S)[nH]1,OCc1cccc(S)n1,-0.123,-0.140
ONc1cnc[nH]1,ONc1c[nH]cn1,-0.101,-0.089
C#CC1=NOC(=S)C1,C#Cc1cc(S)on1,-0.295,-0.334
C#Cc1cc(=S)o[nH]1,C#Cc1cc(S)on1,-0.407,-0.455
NCC(=CO)CC1CC1,NCC(C=O)CC1CC1,-0.193,-0.207
CC(O)=CC(C)CCl,CC(=O)CC(C)CCl,-0.466,-0.486
C=C(O)CC(C)CCl,CC(=O)CC(C)CCl,-0.536,-0.559
N#CC=C(O)OCCl,N#CCC(=O)OCCl,-0.691,-0.704